## Calculated enthalpies of isomers (isolated molecules, 298.15 K)

### C9H9N9O3S (±0.014 eV)

isomer	relative enthalpy (eV)
NC(=O)c1cncnc1C(=O)NCN(/C=N\O)c1nnsn1	0.066
NC(=O)c1cncnc1C(=O)NCN(/C=N/O)c1nnsn1	0.000

### C8H13NO2 (±0.02 eV)

isomer	relative enthalpy (eV)
C=C[C@@H](O/C=C/C=O)N(C)C	1.896
CO/C=C(\NC(C)=O)C1CC1	1.233
NCC(=O)C(=O)CC1CCC1	0.974
O=C(O)CC/N=C/C1CCC1	0.476
N[C@@H]1C(=O)OC[C@H]1C1CCC1	0.334
C=CC[C@@H](CC=O)CC(N)=O	0.000

### C4H5N5S (±0.02 eV)

isomer	relative enthalpy (eV)
NNCC#Cc1nnns1	1.863
N#Cn1nnc(CCS)n1	0.000

### C8H10O2 (±0.009 eV)

isomer	relative enthalpy (eV)
CC#CCO/C=C\[C@@H]1CO1	0.008
CC#CCO/C=C/[C@@H]1CO1	0.000

### C2H3FS (±0.009 eV)

isomer	relative enthalpy (eV)
FCC=S	0.581
F[C@@H]1CS1	0.470
F/C=C\S	0.429
CC(F)=S	0.000

### C16H26N2O3 (±0.013 eV)

isomer	relative enthalpy (eV)
CCOC(=O)[C@@]12CCCC[C@]13CN(C(N)=O)CC[C@H]3CC2	1.365
CCOC(=O)[C@@]12CCCC[C@]13CN(C(N)=O)CC[C@@H]3CC2	0.236
CCOC(=O)[C@@]12CCCC[C@@]13CN(C(N)=O)CC[C@@H]3CC2	0.112
CCOC(=O)[C@@]12CCCC[C@@]13CN(C(N)=O)CC[C@H]3CC2	0.000